## Computed geometry and vibrations of C=CC/C(=N\O)C(F)(F)F, C5H6F3NO (gas phase, Å, at the energy minimum)

16
C=CC/C(=N\O)C(F)(F)F C5H6F3NO
C 0.517 1.246 0.713
H 1.276 1.641 0.050
C -0.236 2.068 1.441
H -1.005 1.690 2.101
H -0.101 3.138 1.393
H 1.330 -0.704 1.028
F -1.703 -1.602 -2.043
F -1.743 -2.228 0.018
C 0.379 -0.251 0.746
H -0.371 -0.540 1.480
N 0.765 -0.955 -1.602
C -0.004 -0.800 -0.598
F -2.257 -0.204 -0.500
O 2.061 -0.547 -1.303
H 2.530 -0.739 -2.119
C -1.435 -1.215 -0.807

Frequencies (harmonic, cm-1): 40, 58, 82, 155, 206, 236, 283, 369, 390, 405, 440, 458, 537, 580, 619, 664, 740, 848, 907, 944, 962, 982, 1024, 1096, 1156, 1176, 1241, 1254, 1316, 1330, 1363, 1446, 1463, 1481, 1693, 1719, 3061, 3121, 3148, 3181, 3242, 3837
Zero-point energy: 295 kJ/mol
Entropy at 298.15 K (vibrations below 60 cm^-1 counted as 60): 415.8 J/(mol K)
Rotational constants (GHz): 1.620, 1.111, 0.785